Calculated binding of pairs of molecules (isolated molecules, best geometry found, against the relaxed molecules far apart, ±0.1 kcal/mol)

| pair | energy gained on contact (kcal/mol) |
| --- | --- |
| ClC1CCC1 with CC(C)=O | 5.0 |
| N with BrBr | 7.4 |
| CS[C@@H](Br)CO with CNC(C)=O | 7.8 |
| C[C@@](N)(Cl)C#N with CC(C)=O | 8.2 |
| C[C@@H](F)C=O with O=c1cc[nH]c(=O)[nH]1 | 10.1 |
| O/N=C/CS with CC(N)=O | 12.3 |
| C=CCC(=C)O with O=c1cc[nH]c(=O)[nH]1 | 12.3 |
| [NH4+] with COC | 24.2 |

22
ClC1CCC1 and CC(C)=O, energy gained on contact 5.0 kcal/mol
Cl 0.708 -1.830 0.021
C 0.539 -0.471 1.169
C -0.851 -0.179 1.738
C -0.138 0.178 3.066
C 1.071 -0.665 2.592
H 0.961 0.401 0.679
H -1.423 -1.099 1.839
H -1.438 0.580 1.230
H 0.105 1.237 3.116
H -0.623 -0.125 3.989
H 0.966 -1.704 2.899
H 2.077 -0.316 2.805
C -1.408 -0.038 -2.566
C -0.282 0.811 -2.038
C 1.056 0.644 -2.709
O -0.439 1.575 -1.109
H -2.345 0.256 -2.103
H -1.478 0.047 -3.650
H -1.196 -1.082 -2.330
H 1.372 -0.396 -2.633
H 1.792 1.289 -2.238
H 0.974 0.887 -3.769

6
N and BrBr, energy gained on contact 7.4 kcal/mol
N 0.565 0.904 -0.066
H 1.406 0.841 0.491
H 0.834 1.096 -1.021
H 0.025 1.690 0.271
Br -2.028 -3.252 0.233
Br -0.802 -1.280 0.092

25
CS[C@@H](Br)CO and CNC(C)=O, energy gained on contact 7.8 kcal/mol
C 2.770 -1.206 1.756
S 2.404 -2.164 0.275
C 1.958 -0.831 -0.824
Br 3.510 0.047 -1.648
C 1.072 -1.359 -1.938
O -0.168 -1.814 -1.414
H 3.645 -0.585 1.579
H 1.912 -0.596 2.022
H 2.988 -1.920 2.546
H 1.452 -0.057 -0.251
H 1.587 -2.155 -2.482
H 0.845 -0.556 -2.634
H 0.040 -2.409 -0.684
C -2.912 0.859 -0.795
N -1.635 0.484 -0.227
C -1.042 1.085 0.826
C -1.760 2.271 1.420
O 0.034 0.694 1.270
H -2.933 1.910 -1.077
H -3.068 0.267 -1.693
H -3.740 0.665 -0.112
H -1.157 -0.326 -0.604
H -1.815 3.083 0.695
H -1.209 2.603 2.292
H -2.780 2.013 1.704